# Geometry and vibrations, calculated (gas phase, Å, at the energy minimum)

## C[C@@H]1CC[C@@H](B(O)O)[C@@H](N(C)C)C1, C9H20BNO2

33
C[C@@H]1CC[C@@H](B(O)O)[C@@H](N(C)C)C1
C -0.2845 -1.5697 -0.7854
N 1.0047 0.3798 1.0568
C -1.0683 -0.7479 0.2397
H 2.0159 -0.4461 2.6726
H 1.0975 2.3233 1.9326
H -0.4602 1.5448 -3.5557
B -1.5871 -1.5394 1.4963
H 0.5011 -1.3550 -2.7918
H -1.8116 -3.3295 2.3051
C 1.6826 1.6435 1.2923
C 0.5493 1.3779 -3.1738
H 1.5226 0.4558 -1.5020
C 0.5024 0.5936 -1.8710
H 1.1109 0.8402 -3.9384
H 1.0178 2.3529 -3.0329
H 0.3541 0.0412 3.0626
O -1.4228 -2.8984 1.5431
H -1.3086 1.5011 -1.1530
H -2.0089 -0.4427 -0.2454
H -1.0939 -0.6591 -2.5543
H 0.6802 -1.4172 2.0921
C -0.1108 -0.7888 -2.0854
C 0.9998 -0.3940 2.2847
H 0.1365 2.3534 -0.6689
O -2.2629 -0.8358 2.4592
H -2.6043 -1.3605 3.1838
H -0.7997 -2.5105 -0.9813
H -0.9456 1.1672 1.2409
C -0.2812 1.3552 -0.8049
H 2.6342 1.4492 1.7839
H 0.6947 -1.8230 -0.3744
H 1.8931 2.1517 0.3548
C -0.3471 0.5870 0.5182

Vibrational wavenumbers, cm⁻¹: 56, 71, 88, 115, 139, 161, 226, 238, 244, 269, 292, 304, 342, 357, 371, 420, 428, 433, 475, 487, 504, 538, 588, 645, 680, 773, 807, 829, 896, 914, 926, 953, 967, 985, 1006, 1033, 1043, 1054, 1069, 1090, 1105, 1121, 1132, 1159, 1184, 1200, 1231, 1243, 1262, 1281, 1303, 1310, 1316, 1343, 1353, 1361, 1382, 1386, 1399, 1405, 1412, 1420, 1440, 1474, 1484, 1490, 1495, 1501, 1503, 1506, 1512, 1518, 1532, 2922, 2934, 2950, 2958, 2993, 3020, 3022, 3035, 3043, 3059, 3076, 3079, 3087, 3090, 3094, 3102, 3116, 3132, 3866, 3872
Zero-point energy: 8.061 eV
Entropy at 298.15 K (vibrations below 60 cm^-1 counted as 60): 486.0 J/(mol K)
Rotational constants (GHz): 1.107, 0.596, 0.465

## C[C@@H]1CC[C@H](B(O)O)[C@@H](N(C)C)C1, C9H20BNO2

33
C[C@@H]1CC[C@H](B(O)O)[C@@H](N(C)C)C1
H 2.7167 0.6364 0.3724
C 0.0843 -2.8696 1.9432
H 2.8162 -0.7603 -0.6643
H -1.5274 -1.2165 0.1944
H -2.5884 -0.2087 -1.2994
C -0.2353 0.5322 0.1234
C 0.9405 0.2878 -0.8304
N -1.3223 1.3194 -0.4971
H 0.1433 1.1825 0.9196
C 1.7279 -1.1071 1.1802
O 0.6120 2.6600 -1.8223
H 2.5177 -1.8258 1.4059
C 2.1452 -0.2162 -0.0006
C -1.9878 0.6542 -1.6095
H -2.6525 1.3684 -2.0935
H 1.5926 -0.5046 2.0841
H 0.8460 -3.6485 1.9825
H -1.2556 0.3240 -2.3428
C -0.7043 -0.7875 0.7702
H -2.8792 0.9254 0.9085
H -2.9971 2.4506 0.0181
H -1.0974 -0.5826 1.7701
O 2.5703 1.4734 -2.3599
H -1.7921 2.2727 1.3001
H 0.6613 -0.5161 -1.5227
H -0.2247 2.4954 -1.3331
H 0.0247 -2.4070 2.9304
H 2.7293 2.2757 -2.8619
H 0.5242 -2.3355 -0.0740
B 1.3700 1.5417 -1.7064
H -0.8760 -3.3447 1.7389
C -2.3005 1.7568 0.4870
C 0.4184 -1.8260 0.8891

Vibrational wavenumbers, cm⁻¹: 59, 77, 81, 112, 163, 180, 185, 218, 248, 254, 262, 284, 303, 333, 348, 415, 432, 468, 484, 518, 547, 570, 580, 655, 743, 840, 844, 894, 902, 938, 952, 970, 986, 1015, 1037, 1058, 1067, 1070, 1112, 1118, 1125, 1134, 1145, 1171, 1191, 1208, 1230, 1250, 1274, 1300, 1303, 1311, 1326, 1340, 1367, 1380, 1381, 1398, 1410, 1413, 1420, 1437, 1446, 1474, 1487, 1492, 1493, 1504, 1505, 1507, 1511, 1514, 1527, 2982, 2988, 2992, 3008, 3010, 3018, 3022, 3026, 3040, 3065, 3072, 3078, 3086, 3095, 3098, 3106, 3121, 3134, 3369, 3852
Zero-point energy: 8.087 eV
Entropy at 298.15 K (vibrations below 60 cm^-1 counted as 60): 487.3 J/(mol K)
Rotational constants (GHz): 0.952, 0.650, 0.433